Distorted molecules: calculated positions (Å) and forces (kJ/mol/Å, ±0.9); atoms in the order of the SMILES, hydrogens last

COC(CC(N)=O)(OC)c1ccccc1

Energy above the relaxed shape: 806.0 kJ/mol

atom x y z Fx Fy Fz
C1 -2.204 1.388 1.284 131.5 390.9 211.8
O2 -1.163 1.212 0.315 -230.9 -313.0 109.9
C3 -0.679 -0.169 0.568 602.5 147.4 -66.1
C4 0.251 -0.065 1.978 -262.9 -274.8 -369.0
C5 1.350 0.805 1.913 792.1 456.1 478.1
N6 1.182 2.124 1.529 -671.4 -449.0 -243.7
O7 2.509 0.621 2.637 -523.1 -38.4 -355.5
O8 -1.435 -1.304 0.758 137.1 217.1 250.9
C9 -2.203 -1.573 -0.294 -436.0 310.2 9.6
C10 0.350 -0.341 -0.744 21.8 -515.4 523.1
C11 1.198 -1.571 -0.629 -81.1 506.3 -458.4
C12 2.127 -1.775 -1.755 -323.4 -644.3 1090.8
C13 2.105 -0.957 -2.650 41.9 1063.8 -1190.6
C14 1.276 0.357 -2.895 -87.7 -1222.3 1532.0
C15 0.377 0.564 -1.715 564.6 -398.0 -521.6
H16 -2.676 0.493 1.624 -26.2 -63.9 -18.6
H17 -2.960 2.129 0.850 112.0 -96.3 89.1
H18 -1.595 1.864 2.353 -210.8 -96.0 -292.0
H19 0.685 -1.040 2.048 -14.0 -69.2 51.9
H20 -0.481 0.117 2.722 -17.3 29.0 102.8
H21 1.855 2.742 1.427 430.2 276.0 -12.4
H22 0.441 2.185 0.740 145.6 18.5 192.4
H23 -1.694 -1.712 -1.120 259.8 -191.5 -390.8
H24 -2.774 -0.654 -0.631 9.5 -44.1 61.4
H25 -2.951 -2.231 -0.008 -93.2 -173.3 10.6
H26 1.149 -2.134 0.208 -16.0 -184.7 222.0
H27 2.589 -2.730 -1.649 109.0 -12.7 -66.1
H28 2.841 -1.032 -3.475 -48.6 -35.4 33.4
H29 1.259 0.960 -3.525 57.6 864.3 -1011.5
H30 -0.156 1.337 -1.569 -372.6 542.7 26.6

C#CC/N=C/C=C\Cc1ccccc1

Energy above the relaxed shape: 865.7 kJ/mol

atom x y z Fx Fy Fz
C1 0.454 -4.197 0.182 395.3 -204.2 1327.6
C2 0.138 -4.001 -0.867 -404.9 195.7 -1228.3
C3 -0.323 -3.757 -2.281 -109.8 106.1 220.9
N4 -0.296 -2.388 -2.724 43.8 401.3 124.0
C5 0.028 -1.343 -1.901 -18.9 -1456.9 390.8
C6 0.076 -0.124 -2.185 56.5 856.1 -433.7
C7 0.720 0.830 -1.533 153.0 324.8 307.3
C8 1.318 0.947 0.211 23.6 -109.3 -631.4
C9 0.188 1.577 0.934 169.5 -176.9 -191.8
C10 -1.159 1.014 1.002 868.9 183.4 -197.9
C11 -1.642 1.693 1.996 -1241.4 -909.2 -109.6
C12 -1.416 2.699 2.663 420.8 1158.4 769.4
C13 -0.073 3.268 2.551 -312.5 -6.0 36.3
C14 0.667 2.613 1.659 507.4 320.9 -48.3
H15 0.755 -4.305 1.255 -48.7 5.7 -189.4
H16 0.302 -4.282 -2.928 76.6 -110.5 -113.1
H17 -1.397 -4.052 -2.431 105.2 -19.0 27.5
H18 0.414 -1.703 -0.788 -98.7 94.2 -237.6
H19 -0.159 0.154 -3.219 -29.1 -10.6 21.6
H20 0.875 1.819 -1.998 -28.9 -64.0 13.2
H21 1.243 -0.120 0.212 89.8 -76.3 115.1
H22 2.440 1.375 -0.056 -308.1 -84.2 150.9
H23 -1.118 0.135 0.446 -176.1 -144.8 -38.2
H24 -2.766 1.093 2.139 207.1 202.8 49.7
H25 -1.934 3.449 3.490 6.3 -291.6 -217.3
H26 0.218 4.179 3.034 7.6 4.8 31.1
H27 1.873 3.116 1.449 -354.1 -190.5 51.3

O=C(O)C[C@H](CO)c1ccccc1

Energy above the relaxed shape: 42.9 kJ/mol

atom x y z Fx Fy Fz
O1 -1.845 -0.878 2.935 602.6 -122.2 -85.5
C2 -0.559 -1.130 2.729 -490.5 81.7 104.7
O3 0.213 -1.731 3.652 -70.0 36.9 -43.9
C4 0.236 -0.761 1.506 -33.6 5.4 10.4
C5 -0.633 -0.276 0.348 -4.3 2.4 -2.9
C6 -1.252 -1.455 -0.408 -3.7 -0.5 3.4
O7 -1.850 -2.414 0.441 3.2 -1.6 -4.8
C8 0.135 0.595 -0.615 2.3 2.2 -1.5
C9 -0.335 1.863 -0.950 -1.4 -1.5 1.3
C10 0.358 2.667 -1.850 0.6 0.9 -1.4
C11 1.535 2.209 -2.429 1.2 0.3 0.0
C12 2.014 0.944 -2.103 1.9 1.3 -1.6
C13 1.319 0.145 -1.204 -3.6 1.0 1.6
H14 -0.360 -1.918 4.406 -7.5 -1.2 7.6
H15 0.844 -1.622 1.228 -1.8 -2.8 3.1
H16 0.931 0.024 1.816 -1.5 0.3 2.6
H17 -1.444 0.321 0.773 1.5 -1.5 1.5
H18 -1.967 -1.071 -1.142 1.7 0.3 0.7
H19 -0.471 -1.985 -0.952 1.4 -1.2 -2.0
H20 -2.418 -1.953 1.065 0.4 3.5 6.3
H21 -1.250 2.226 -0.499 0.4 -0.5 -0.3
H22 -0.021 3.649 -2.095 0.2 -0.4 -0.1
H23 2.077 2.832 -3.127 -0.9 -1.1 0.6
H24 2.929 0.580 -2.548 -0.2 0.4 0.1
H25 1.702 -0.837 -0.959 1.7 -2.1 -0.2

C=C[C@H](OC/C=C\SC)C(C)C

Energy above the relaxed shape: 677.1 kJ/mol

atom x y z Fx Fy Fz
C1 1.250 0.920 1.873 -178.4 -189.4 -309.3
C2 0.732 -0.274 1.701 -59.4 -413.5 -74.2
C3 0.212 -0.812 0.283 612.5 -86.2 238.2
O4 -0.937 -1.415 0.443 -530.4 30.7 -56.8
C5 -1.987 -0.380 0.438 11.2 229.0 110.7
C6 -2.288 0.370 -0.953 215.4 93.2 432.2
C7 -2.085 1.730 -1.133 -47.6 -639.9 234.3
S8 -1.739 2.827 0.021 137.4 175.2 292.5
C9 -1.234 4.173 -1.019 -291.8 40.6 -395.9
C10 1.267 -1.988 -0.239 -719.9 -23.6 -248.8
C11 1.047 -3.328 0.523 1666.1 983.7 181.4
C12 2.560 -1.460 -0.550 342.6 32.3 -188.0
H13 1.496 1.106 2.783 201.4 186.5 522.9
H14 1.156 1.635 1.125 14.9 117.5 -103.7
H15 0.749 -1.199 2.557 -10.8 284.0 -219.7
H16 0.273 -0.047 -0.461 -21.9 74.7 -47.7
H17 -1.773 0.384 1.280 44.4 -77.6 -139.2
H18 -2.904 -0.743 0.872 -32.8 -106.2 -49.1
H19 -2.555 -0.420 -1.557 -70.8 -53.4 -240.5
H20 -2.285 2.031 -2.027 -107.5 216.7 -520.3
H21 -0.504 3.942 -1.853 -73.2 -16.0 111.3
H22 -2.306 4.459 -1.577 272.3 -50.9 91.4
H23 -0.956 5.112 -0.622 37.7 45.9 127.3
H24 0.578 -2.220 -1.297 207.5 59.1 210.8
H25 0.240 -3.521 0.652 -1656.0 -358.0 284.8
H26 1.534 -4.022 0.058 284.5 -404.4 -254.7
H27 1.658 -3.071 1.536 -153.9 -122.1 -171.5
H28 2.503 -0.534 -1.358 19.4 -177.9 260.1
H29 3.111 -2.249 -1.219 -48.7 121.7 146.3
H30 3.134 -1.312 0.470 -64.0 28.0 -225.0